Relaxed molecules: calculated positions (Å); atoms in no particular order

20
C10H8ClN
H -3.94 -1.22 -1.14
H -0.31 -2.03 -1.35
H -0.57 0.67 -1.57
C 2.42 2.96 1.06
H -0.29 -2.55 0.33
H 1.18 -1.40 1.74
C 0.82 1.80 -0.39
H 0.72 2.70 -0.98
C 0.10 0.66 -0.72
C 0.22 -0.50 0.04
Cl -2.43 -1.57 -2.92
C -2.89 -1.40 -1.26
C 1.08 -0.50 1.14
C 1.67 1.79 0.72
H -2.46 -1.35 0.74
H 2.46 0.63 2.34
C -0.56 -1.73 -0.34
C 1.80 0.63 1.48
N 3.02 3.91 1.34
C -2.04 -1.49 -0.25

Bonds of each atom but hydrogen, with their lengths:
C4: C14 1.43, N19 1.16
C7: H8 1.08, C9 1.39, C14 1.40
C9: H3 1.08, C7 1.39, C10 1.39
C10: C9 1.39, C13 1.40, C17 1.51
Cl11: C12 1.73
C12: H1 1.07, Cl11 1.73, C20 1.32
C13: H6 1.09, C10 1.40, C18 1.38
C14: C4 1.43, C7 1.40, C18 1.39
C17: H2 1.08, H5 1.09, C10 1.51, C20 1.50
C18: C13 1.38, C14 1.39, H16 1.08
N19: C4 1.16
C20: C12 1.32, H15 1.08, C17 1.50

Double bond: C12=C20
Triple bond: C4#N19
Aromatic bonds: C7:C9, C7:C14, C9:C10, C10:C13, C13:C18, C14:C18

C20=C12 Z: C17 and Cl11 on the same side

SMILES: N#Cc1ccc(C/C=C\Cl)cc1

Atoms in the order of the SMILES: N19, C4, C14, C18, C13, C10, C17, C20, C12, Cl11, C9, C7

22
C8H11FO2
H 0.07 0.21 -1.65
C -0.07 -1.76 -0.84
H 3.28 -0.88 1.22
H 3.02 0.36 2.45
O 2.02 1.31 -0.41
H -0.49 -2.27 0.02
C 3.18 0.20 1.39
C -2.01 -0.17 -1.08
H -0.38 -2.26 -1.76
C -1.38 1.10 0.83
F 1.32 -1.86 -0.76
H -2.50 -1.09 -0.74
H -2.27 -0.04 -2.13
H -2.55 1.93 -0.76
O 0.84 0.26 1.20
C -0.49 -0.31 -0.87
H 4.07 0.71 1.04
C 2.00 0.67 0.60
H -3.45 0.81 0.26
C -2.47 1.00 -0.19
C -0.31 0.41 0.45
H -1.43 1.70 1.73

Bonds of each atom but hydrogen, with their lengths:
C2: H6 1.08, H9 1.09, F11 1.40, C16 1.51
O5: C18 1.20
C7: H3 1.10, H4 1.08, H17 1.08, C18 1.50
C8: H12 1.10, H13 1.09, C16 1.54, C20 1.54
C10: C20 1.50, C21 1.33, H22 1.08
F11: C2 1.40
O15: C18 1.37, C21 1.38
C16: H1 1.09, C2 1.51, C8 1.54, C21 1.51
C18: O5 1.20, C7 1.50, O15 1.37
C20: C8 1.54, C10 1.50, H14 1.09, H19 1.09
C21: C10 1.33, O15 1.38, C16 1.51

Double bonds: O5=C18, C10=C21

SMILES: CC(=O)OC1=CCC[C@@H]1CF

Atoms in the order of the SMILES: C7, C18, O5, O15, C21, C10, C20, C8, C16, C2, F11

32
C13H17ClO
C -1.32 0.51 2.02
C -3.30 -0.04 -0.96
H -0.60 0.49 -1.37
C 0.41 -0.96 -0.15
H -1.10 -2.59 -1.72
C -0.81 -0.07 -0.44
H -2.25 -1.52 0.18
H -4.15 -0.66 -1.23
C 3.43 1.34 -0.45
H 0.17 -1.64 0.66
H 3.95 1.91 -1.21
H 1.96 0.56 -1.80
H 3.63 0.63 2.85
H 1.63 -0.72 2.27
O -1.36 -0.64 2.38
C 2.14 -0.14 1.50
H -1.52 1.32 2.75
C 3.89 1.35 0.86
Cl 5.28 2.30 1.26
H -3.59 0.54 -0.08
C -2.07 -0.91 -0.71
C -1.01 0.99 0.64
H -3.11 0.66 -1.77
H 0.62 -1.56 -1.03
C -1.87 -1.84 -1.90
H -1.79 1.70 0.36
C 1.65 -0.17 0.20
C 3.25 0.61 1.84
H -1.59 -1.27 -2.79
H -2.79 -2.37 -2.13
H -0.10 1.61 0.74
C 2.32 0.58 -0.77

Bonds of each atom but hydrogen, with their lengths:
C1: O15 1.21, H17 1.11, C22 1.49
C2: H8 1.09, H20 1.09, C21 1.53, H23 1.09
C4: C6 1.54, H10 1.08, H24 1.09, C27 1.51
C6: H3 1.11, C4 1.54, C21 1.54, C22 1.53
C9: H11 1.08, C18 1.39, C32 1.38
O15: C1 1.21
C16: H14 1.09, C27 1.39, C28 1.38
C18: C9 1.39, Cl19 1.73, C28 1.38
Cl19: C18 1.73
C21: C2 1.53, C6 1.54, H7 1.09, C25 1.52
C22: C1 1.49, C6 1.53, H26 1.09, H31 1.11
C25: H5 1.09, C21 1.52, H29 1.09, H30 1.09
C27: C4 1.51, C16 1.39, C32 1.40
C28: H13 1.08, C16 1.38, C18 1.38
C32: C9 1.38, H12 1.09, C27 1.40

Double bond: C1=O15
Aromatic bonds: C9:C18, C9:C32, C16:C27, C16:C28, C18:C28, C27:C32

C6 [C@@H]: H3, C22, C4 clockwise seen from C21

SMILES: CC(C)[C@@H](CC=O)Cc1ccc(Cl)cc1

Atoms in the order of the SMILES: C25, C21, C2, C6, C22, C1, O15, C4, C27, C32, C9, C18, Cl19, C28, C16

18
C6H9NO2
C 0.73 1.38 -0.07
H 0.30 1.71 2.00
H 1.10 -0.22 -1.94
C 0.38 -1.17 -0.30
H -1.26 -0.07 -1.26
H -3.10 -1.18 0.05
H 0.33 3.18 0.99
C -1.04 -0.97 -0.70
H 2.00 -0.17 0.83
C 0.80 2.22 1.17
N 1.47 -0.78 -1.17
H 0.55 -2.09 0.24
H -1.85 -2.22 0.91
O -1.68 -2.15 -1.20
C -2.11 -1.62 0.05
C 1.27 -0.01 0.05
H 1.84 2.37 1.46
O 0.28 1.78 -1.12

Bonds of each atom but hydrogen, with their lengths:
C1: C10 1.50, C16 1.50, O18 1.21
C4: C8 1.49, N11 1.45, H12 1.08, C16 1.50
C8: C4 1.49, H5 1.08, O14 1.43, C15 1.46
C10: C1 1.50, H2 1.09, H7 1.08, H17 1.09
N11: H3 1.02, C4 1.45, C16 1.46
O14: C8 1.43, C15 1.42
C15: H6 1.08, C8 1.46, H13 1.08, O14 1.42
C16: C1 1.50, C4 1.50, H9 1.08, N11 1.46
O18: C1 1.21

Double bond: C1=O18

SMILES: CC(=O)[C@@H]1N[C@@H]1[C@@H]1CO1

Atoms in the order of the SMILES: C10, C1, O18, C16, N11, C4, C8, C15, O14

27
C13H11F3
H -0.82 -0.19 1.72
C -2.23 0.31 0.19
H -2.91 0.82 0.87
C 1.86 -0.88 1.42
H 4.51 1.23 0.93
C 3.56 0.82 0.62
H 1.64 -2.04 -0.48
H 0.17 -1.49 -2.23
C -1.68 -0.42 -2.04
C -0.18 -0.91 -0.19
C -2.54 0.22 -1.17
H 3.00 0.40 2.73
C 2.65 0.30 1.71
H 2.41 2.49 1.52
C 2.32 1.57 0.97
H 1.49 1.52 0.27
F -3.94 2.11 -1.27
H -1.92 -0.49 -3.09
F -3.94 0.80 -2.98
C 1.24 -1.97 1.73
C -3.82 0.83 -1.65
C 1.09 -1.52 0.30
C -0.51 -0.99 -1.55
C -1.06 -0.26 0.67
H 3.58 0.27 -0.30
F -4.89 0.20 -1.15
H 0.94 -2.72 2.44

Bonds of each atom but hydrogen, with their lengths:
C2: H3 1.09, C11 1.40, C24 1.39
C4: C13 1.45, C20 1.29, C22 1.50
C6: H5 1.08, C13 1.51, C15 1.49, H25 1.07
C9: C11 1.38, H18 1.08, C23 1.39
C10: C22 1.49, C23 1.40, C24 1.39
C11: C2 1.40, C9 1.38, C21 1.50
C13: C4 1.45, C6 1.51, H12 1.08, C15 1.51
C15: C6 1.49, C13 1.51, H14 1.08, H16 1.09
F17: C21 1.34
F19: C21 1.34
C20: C4 1.29, C22 1.51, H27 1.08
C21: C11 1.50, F17 1.34, F19 1.34, F26 1.34
C22: C4 1.50, H7 1.09, C10 1.49, C20 1.51
C23: H8 1.08, C9 1.39, C10 1.40
C24: H1 1.08, C2 1.39, C10 1.39
F26: C21 1.34

Double bond: C4=C20
Aromatic bonds: C2:C11, C2:C24, C9:C11, C9:C23, C10:C23, C10:C24

SMILES: FC(F)(F)c1ccc([C@@H]2C=C2C2CC2)cc1

Atoms in the order of the SMILES: F19, C21, F26, F17, C11, C9, C23, C10, C22, C20, C4, C13, C6, C15, C24, C2

20
C5H11NO2Si
H 2.29 -2.64 -1.83
C 0.49 -0.22 -0.85
H 0.90 1.12 1.39
C 0.10 -1.00 -2.06
O 0.57 -0.39 -3.26
H -1.47 0.11 -0.09
C -0.40 0.25 0.03
O -2.21 1.24 1.88
H 0.54 -3.44 -3.29
Si 0.83 -2.74 -2.03
H 1.55 -0.04 -0.70
H 0.23 -3.48 -0.90
C -1.02 1.42 2.06
N -0.07 0.95 1.19
H -1.00 -1.08 -2.08
H 0.29 0.53 -3.26
H -0.65 3.26 3.05
H -1.05 1.92 4.12
C -0.49 2.20 3.23
H 0.58 2.03 3.40

Bonds of each atom but hydrogen, with their lengths:
C2: C4 1.49, C7 1.34, H11 1.09
C4: C2 1.49, O5 1.43, Si10 1.89, H15 1.10
O5: C4 1.43, H16 0.96
C7: C2 1.34, H6 1.09, N14 1.39
O8: C13 1.22
Si10: H1 1.48, C4 1.89, H9 1.47, H12 1.48
C13: O8 1.22, N14 1.37, C19 1.50
N14: H3 1.00, C7 1.39, C13 1.37
C19: C13 1.50, H17 1.09, H18 1.09, H20 1.10

Double bonds: C2=C7, O8=C13

C4 [C@@H]: H15, O5, Si10 clockwise seen from C2
C7=C2 E: N14 and C4 on opposite sides

SMILES: CC(=O)N/C=C/[C@@H](O)[SiH3]

Atoms in the order of the SMILES: C19, C13, O8, N14, C7, C2, C4, O5, Si10